## Reaction thermochemistry, computed (isolated molecules, 298.15 K, machine-learned potential, ±2 kJ/mol)

reaction: type | ΔH (kJ/mol) | Gibbs energy of reaction (kJ/mol)
- NC(=O)CN=C=O + methane (C) → CCN=C=O + formamide (NC=O): exchange of groups with methane | 31.6 | 22.4
- NC(=O)CN=C=O + water (O) → ammonia (N) + O=C=NCC(=O)O: hydrolysis of the C(=O)-N bond | 7.4 | 9.3
- NCCN=C=O + chlorine (ClCl) → NC(Cl)CN=C=O + hydrogen chloride (Cl): chlorination of a saturated carbon | -145.0 | -141.8
- NCCN=C=O + chlorine (ClCl) → NCC(Cl)N=C=O + hydrogen chloride (Cl): chlorination of a saturated carbon | -128.5 | -124.6